**Calculated conformers (gas phase, atoms numbered as in the SMILES, hydrogens last, from a machine-learned potential, ±0.1 kcal/mol)**

**C=C(C)/C=C/[C@H]1C[C@H]1C(=C)C**

{"conformer": "1", "shape": "C1-C2-C4-C5 -180°; C4-C5-C6-C7 146°; C7-C8-C9-C10 -26°", "energy_above_the_lowest_kcal_per_mol": 0.00}
{"conformer": "2", "shape": "C1-C2-C4-C5 179°; C4-C5-C6-C7 -2°; C7-C8-C9-C10 -26°", "energy_above_the_lowest_kcal_per_mol": 1.52}
{"conformer": "3", "shape": "C1-C2-C4-C5 -179°; C4-C5-C6-C7 3°; C7-C8-C9-C10 -25°", "energy_above_the_lowest_kcal_per_mol": 1.55}

**C=C(C)/C=C\[C@H]1C[C@H]1C(=C)C**

{"conformer": "1", "shape": "C1-C2-C4-C5 42°; C4-C5-C6-C7 162°; C7-C8-C9-C10 -27°", "energy_above_the_lowest_kcal_per_mol": 0.00}
{"conformer": "2", "shape": "C1-C2-C4-C5 -179°; C4-C5-C6-C7 147°; C7-C8-C9-C10 -29°", "energy_above_the_lowest_kcal_per_mol": 0.00}
{"conformer": "3", "shape": "C1-C2-C4-C5 -44°; C4-C5-C6-C7 135°; C7-C8-C9-C10 -25°", "energy_above_the_lowest_kcal_per_mol": 0.06}
{"conformer": "4", "shape": "C1-C2-C4-C5 43°; C4-C5-C6-C7 157°; C7-C8-C9-C10 114°", "energy_above_the_lowest_kcal_per_mol": 1.79}

**C=C(C)/C=C\[C@H]1C[C@@H]1C(=C)C**

{"conformer": "1", "shape": "C1-C2-C4-C5 -180°; C4-C5-C6-C7 151°; C7-C8-C9-C10 21°", "energy_above_the_lowest_kcal_per_mol": 0.00}
{"conformer": "2", "shape": "C1-C2-C4-C5 45°; C4-C5-C6-C7 154°; C7-C8-C9-C10 18°", "energy_above_the_lowest_kcal_per_mol": 0.26}
{"conformer": "3", "shape": "C1-C2-C4-C5 47°; C4-C5-C6-C7 156°; C7-C8-C9-C10 -88°", "energy_above_the_lowest_kcal_per_mol": 0.50}
{"conformer": "4", "shape": "C1-C2-C4-C5 -180°; C4-C5-C6-C7 149°; C7-C8-C9-C10 -93°", "energy_above_the_lowest_kcal_per_mol": 0.50}